# Electron affinities of radicals (calculated, gas phase, 298.15 K, ±0.02 eV)

| radical | anion | electron affinity (eV) |
| --- | --- | --- |
| CC(C)(C)C[N]C(=O)OCF | CC(C)(C)C[N-]C(=O)OCF | 3.061 |
| CC(C)(C)C[N]C(=O)OCO | CC(C)(C)C[N-]C(=O)OCO | 3.028 |
| CC(C)(C)CNC(=O)OC[O] | CC(C)(C)CNC(=O)OC[O-] | 3.044 |
| CC(C)(C)C[N]C(=O)OC[N+](=O)[O-] | CC(C)(C)C[N-]C(=O)OC[N+](=O)[O-] | 3.331 |
| CC(C)(C)C[N]C(=O)OCc1ccccc1 | CC(C)(C)C[N-]C(=O)OCc1ccccc1 | 2.847 |
| CC(C)(C)COC(=O)[N]CC(=O)O | CC(C)(C)COC(=O)[N-]CC(=O)O | 3.565 |
| CC(C)(C)COC(=O)N[CH]C(=O)O | CC(C)(C)COC(=O)N[CH-]C(=O)O | 1.711 |
| CC(C)(C)COC(=O)NCC([O])=O | CC(C)(C)COC(=O)NCC(=O)[O-] | 4.001 |
| CC(C)(C)COC(=O)[N]CC(F)(F)F | CC(C)(C)COC(=O)[N-]CC(F)(F)F | 3.254 |
| CC(C)(C)COC(=O)[N]CCN | CC(C)(C)COC(=O)[N-]CCN | 2.871 |
| CC(C)(C)COC(=O)NCC[NH] | CC(C)(C)COC(=O)NCC[NH-] | 1.381 |